Calculated positions (Å), displacements from the relaxed shape (Å), forces (eV/Å, ±0.009) and work on the way back, half of force times distance (eV), distorted molecules. Atoms in the order of the SMILES, hydrogens last

# COP(=O)(OC)[C@@H](C)CCN(C)C

33
positions, displacements, forces, work
C -1.015 2.312 -0.773 0.000 0.000 0.000 0.009 0.014 -0.016 0.000
O -1.163 1.348 0.277 0.000 0.000 0.000 0.061 -0.032 0.071 0.000
P 0.015 1.206 1.338 0.000 0.000 0.000 -0.113 0.030 -0.032 0.000
O 0.544 2.496 1.785 0.000 0.000 0.000 0.040 0.016 0.016 0.000
O -0.677 0.311 2.442 0.000 0.000 0.000 0.019 -0.011 -0.021 0.000
C -1.603 0.938 3.340 0.000 0.000 0.000 -0.018 0.021 -0.022 0.000
C 1.255 0.090 0.662 0.000 0.000 0.000 0.015 -0.021 0.002 0.000
C 2.490 0.112 1.567 0.000 0.000 0.000 0.004 0.017 -0.011 0.000
C 0.780 -1.347 0.430 0.000 0.000 0.000 0.049 0.056 -0.122 0.000
C -0.369 -1.504 -0.557 0.000 0.000 0.000 -0.310 -0.099 -0.138 0.000
N -0.132 -0.825 -1.825 0.000 0.000 0.000 2.574 -0.780 -0.421 0.000
C -1.125 -0.950 -2.772 0.231 -0.157 -0.169 -6.834 3.729 4.766 1.485
C 0.923 -1.471 -2.584 0.000 0.000 0.000 1.814 -0.249 0.577 0.000
H -2.006 2.485 -1.179 0.000 0.000 0.000 -0.014 -0.014 -0.009 0.000
H -0.368 1.904 -1.548 0.000 0.000 0.000 -0.011 0.000 -0.006 0.000
H -0.606 3.239 -0.377 0.000 0.000 0.000 0.005 -0.005 0.003 0.000
H -2.523 1.184 2.812 0.000 0.000 0.000 0.017 -0.007 0.007 0.000
H -1.807 0.219 4.124 0.000 0.000 0.000 -0.007 -0.011 0.017 0.000
H -1.164 1.840 3.760 0.000 0.000 0.000 0.003 0.005 0.004 0.000
H 1.512 0.533 -0.306 0.000 0.000 0.000 0.003 0.008 0.010 0.000
H 2.260 -0.319 2.541 0.000 0.000 0.000 -0.003 -0.007 0.004 0.000
H 2.846 1.127 1.721 0.000 0.000 0.000 0.000 -0.006 0.000 0.000
H 3.288 -0.479 1.117 0.000 0.000 0.000 -0.004 -0.003 -0.004 0.000
H 1.644 -1.924 0.090 0.000 0.000 0.000 -0.001 0.007 0.004 0.000
H 0.476 -1.783 1.383 0.000 0.000 0.000 -0.035 0.001 -0.030 0.000
H -0.553 -2.579 -0.720 0.000 0.000 0.000 0.007 0.024 -0.007 0.000
H -1.275 -1.083 -0.127 0.000 0.000 0.000 -0.081 0.056 -0.081 0.000
H -2.129 -0.268 -2.043 0.000 0.000 0.000 1.817 -1.558 -1.927 0.000
H -1.183 -0.263 -3.539 0.000 0.000 0.000 0.808 0.885 -2.012 0.000
H -1.727 -1.802 -2.843 0.000 0.000 0.000 -0.062 -2.011 -0.632 0.000
H 1.064 -0.950 -3.530 0.000 0.000 0.000 0.037 0.000 0.056 0.000
H 0.693 -2.526 -2.799 0.000 0.000 0.000 0.014 0.039 0.039 0.000
H 1.864 -1.432 -2.036 0.000 0.000 0.000 0.197 -0.089 -0.086 0.000

Sum of the work: 1.485 eV. Energy above the relaxed shape: 1.951 eV

# C#C/C(C)=C/[Si](C)(C)C

23
positions, displacements, forces, work
C -2.621 -1.571 3.098 -0.001 -0.007 0.013 0.642 0.227 -0.580 0.005
C -1.787 -1.258 2.270 -0.001 -0.003 0.003 -1.346 -0.471 0.816 -0.003
C -0.822 -0.964 1.284 -0.058 -0.032 -0.030 0.938 0.838 -0.249 0.037
C 0.385 -1.840 1.326 -0.038 0.014 -0.003 1.477 -0.750 -0.779 0.032
C -0.929 0.120 0.482 -0.023 -0.007 -0.009 1.044 -0.492 -0.390 0.009
Si 0.301 0.753 -0.821 0.025 0.013 0.003 -1.535 -0.568 -0.430 0.024
C -0.556 2.231 -1.600 -0.028 -0.011 -0.013 1.957 1.275 0.216 0.036
C 1.894 1.235 -0.079 -0.024 0.001 -0.001 1.384 -0.666 -0.269 0.017
C 0.523 -0.563 -2.138 -0.017 -0.008 0.008 1.750 1.093 -0.402 0.021
H -3.351 -1.834 3.818 0.013 -0.013 0.020 -0.092 -0.014 0.118 -0.001
H 0.874 -1.873 2.309 -0.017 -0.023 -0.004 -0.234 0.324 -0.122 0.001
H 0.119 -2.887 1.138 0.012 -0.009 0.011 -0.128 0.144 -0.070 0.002
H 1.185 -1.585 0.564 0.020 -0.018 -0.025 -1.077 -0.074 0.872 0.021
H -1.824 0.680 0.562 0.005 -0.008 -0.052 -0.904 0.508 0.203 0.010
H 0.080 2.680 -2.426 -0.013 0.018 -0.047 -0.678 -0.521 0.904 0.022
H -0.666 3.025 -0.824 0.023 0.003 0.016 -0.048 -0.441 -0.545 0.006
H -1.507 2.013 -2.009 -0.010 0.022 0.011 -0.984 -0.302 -0.345 0.000
H 2.465 0.379 0.327 0.020 -0.005 -0.031 -0.462 0.321 0.053 0.006
H 2.575 1.652 -0.825 0.008 -0.020 0.014 -0.176 0.167 -0.098 0.003
H 1.762 1.967 0.687 -0.015 -0.009 -0.022 -0.041 0.466 0.628 0.009
H 1.181 -0.134 -2.959 0.013 0.025 -0.013 -0.621 -0.542 0.883 0.017
H 1.034 -1.423 -1.712 0.010 0.027 0.043 -0.022 -0.193 -0.163 0.006
H -0.388 -0.856 -2.598 0.024 0.001 -0.013 -0.843 -0.330 -0.250 0.009

Sum of the work: 0.287 eV. Energy above the relaxed shape: 0.289 eV

# C=C(C)CO[SiH2][S@@](C)=O

21
positions, displacements, forces, work
C 0.028 -0.808 2.115 0.040 -0.037 0.038 0.360 -0.295 -3.452 0.053
C -0.401 -1.567 1.029 -0.074 -0.033 0.000 9.571 4.686 2.062 0.431
C -1.481 -2.363 0.902 0.138 -0.080 -0.005 -9.011 5.378 0.981 0.839
C 0.757 -1.579 -0.073 0.127 0.078 0.046 -7.356 -6.672 -0.627 0.742
O 0.140 -1.093 -1.207 0.035 -0.059 0.104 -0.503 2.214 -2.871 0.223
Si -0.184 0.465 -1.457 0.053 -0.075 0.001 -0.842 1.541 -0.746 0.080
S 1.673 1.634 -1.148 0.046 -0.044 0.005 -0.298 1.032 0.279 0.029
C 0.821 3.318 -1.136 -0.018 0.017 -0.051 2.384 -1.119 -0.462 0.019
O 2.110 1.400 0.289 0.080 0.094 0.037 -0.312 -0.049 -0.587 0.026
H -0.731 -0.670 2.799 -0.045 -0.001 -0.118 -0.973 0.506 2.137 0.104
H 0.962 -0.143 2.062 0.042 0.078 -0.041 -1.616 -1.258 0.190 0.087
H -2.312 -2.101 1.821 -0.038 -0.021 0.069 2.282 -0.878 -2.235 0.111
H -1.354 -3.302 0.878 0.084 0.055 0.020 1.157 -6.978 -0.131 0.145
H -2.108 -2.074 -0.001 0.033 -0.067 0.010 0.746 -0.431 0.697 -0.030
H 1.650 -1.244 0.114 0.065 -0.043 -0.017 4.581 2.368 1.464 -0.086
H 0.800 -2.672 -0.461 0.017 0.029 -0.073 0.795 1.131 1.450 0.030
H -1.155 1.021 -0.500 0.015 -0.046 -0.056 0.040 -0.092 0.206 0.003
H -0.764 0.960 -2.841 -0.047 0.194 -0.010 0.818 -1.017 1.055 0.123
H 0.470 3.710 -2.044 0.053 0.182 0.022 -0.668 -0.078 -1.343 0.040
H 1.569 3.989 -0.797 -0.049 -0.031 0.048 1.298 0.433 0.048 0.037
H 0.170 3.368 -0.356 0.100 0.060 -0.041 -2.456 -0.421 1.888 0.174

Sum of the work: 3.182 eV. Energy above the relaxed shape: 3.145 eV

# CC(=O)CCC(=S)OCBr

19
positions, displacements, forces, work
C -1.086 -2.481 -1.913 0.000 0.000 0.000 0.010 -0.006 -0.003 0.000
C -1.134 -0.999 -1.655 0.000 0.000 0.000 0.008 -0.007 0.013 0.000
O -1.633 -0.222 -2.438 0.000 0.000 0.000 -0.008 -0.002 -0.009 0.000
C -0.518 -0.529 -0.354 0.000 0.000 0.000 0.003 0.063 -0.053 0.000
C -0.653 0.978 -0.161 0.000 0.000 0.000 0.165 -0.063 -0.320 0.000
C 0.040 1.382 1.102 0.000 0.000 0.000 2.337 -0.687 -5.575 0.000
S -0.611 1.530 2.437 0.056 -0.014 -0.116 -3.212 0.712 6.427 0.468
O 1.361 1.536 0.852 0.000 0.000 0.000 0.809 0.057 -0.369 0.000
C 2.228 1.776 1.921 0.000 0.000 0.000 -0.118 0.022 -0.148 0.000
Br 2.754 0.115 2.781 0.000 0.000 0.000 0.003 -0.038 0.034 0.000
H -1.614 -3.012 -1.121 0.000 0.000 0.000 -0.002 -0.007 0.004 0.000
H -0.053 -2.828 -1.900 0.000 0.000 0.000 -0.006 -0.002 0.001 0.000
H -1.540 -2.705 -2.873 0.000 0.000 0.000 -0.002 0.000 -0.007 0.000
H -0.997 -1.063 0.470 0.000 0.000 0.000 -0.005 -0.026 0.020 0.000
H 0.533 -0.831 -0.342 0.000 0.000 0.000 -0.011 0.006 -0.002 0.000
H -0.202 1.495 -1.007 0.000 0.000 0.000 -0.024 -0.022 -0.029 0.000
H -1.701 1.253 -0.104 0.000 0.000 0.000 -0.003 0.004 0.001 0.000
H 1.762 2.387 2.687 0.000 0.000 0.000 0.049 -0.005 0.006 0.000
H 3.127 2.207 1.505 0.000 0.000 0.000 0.009 0.001 0.006 0.000

Sum of the work: 0.468 eV. Energy above the relaxed shape: 0.418 eV